# Deprotonation enthalpies, calculated (gas phase, 298.15 K, ±2 kJ/mol)

## CSC1(O)SCSC1S(N)(=O)=O

ion formed: atom | deprotonation enthalpy (kJ/mol)
CSC1([O-])SCSC1S(N)(=O)=O: O | 1367
CSC1(O)SCSC1S([NH-])(=O)=O: N | 1391
CSC1(O)SCS[C-]1S(N)(=O)=O: C | 1423

## CC(C)C=O

C[C-](C)C=O: C | 1530

## Oc1nnon1

[O-]c1nnon1: O | 1356

## O=NOC=CCS

O=NOC=CC[S-]: S | 1450

## O=C(O)C=Cc1ccncc1

O=C([O-])C=Cc1ccncc1: O | 1410

## CCCC(=O)C(=O)COc1ccccc1

CCCC(=O)C(=O)[CH-]Oc1ccccc1: C | 1438
CC[CH-]C(=O)C(=O)COc1ccccc1: C | 1448